# Geometry, calculated (gas phase, Å, at the energy minimum)

## NNc1cc(S(=O)(=O)Nc2cn(C/C=N/O)cn2)cc(C(F)F)n1, C11H13F2N7O3S

Rotational constants (GHz): 0.278, 0.178, 0.135

37
C11H13F2N7O3S
N -0.61 2.78 -2.50
N -0.59 1.99 -1.33
C -0.83 0.64 -1.39
C -1.09 -0.07 -0.19
C -1.24 -1.43 -0.28
S -1.42 -2.38 1.20
O -2.01 -3.63 0.87
O -1.95 -1.51 2.19
N 0.13 -2.73 1.64
C 1.03 -1.66 1.80
C 0.86 -0.52 2.54
N 1.98 0.23 2.28
C 2.12 1.64 2.61
C 1.19 2.44 1.75
N 0.16 2.95 2.31
O -0.66 3.57 1.36
C 2.76 -0.49 1.43
N 2.21 -1.64 1.11
C -1.17 -2.08 -1.52
C -0.95 -1.28 -2.62
C -0.93 -1.84 -4.01
F -2.11 -1.59 -4.63
F -0.77 -3.19 -3.99
N -0.77 0.05 -2.57
H -1.36 2.43 -3.10
H 0.24 2.60 -3.00
H -0.90 2.48 -0.51
H -1.18 0.44 0.76
H 0.52 -3.49 1.10
H 0.06 -0.18 3.17
H 3.16 1.92 2.43
H 1.89 1.80 3.66
H 1.35 2.50 0.68
H -1.36 3.94 1.89
H 3.70 -0.12 1.07
H -1.30 -3.15 -1.61
H -0.14 -1.40 -4.62

## CS[C@@H](OC#CP(C)C)C1CC1, C9H15OPS

Rotational constants (GHz): 0.940, 0.391, 0.319

27
C9H15OPS
C -2.79 -2.10 -0.39
S -1.87 -0.79 -1.21
C -1.81 0.40 0.14
O -1.19 -0.16 1.34
C 0.06 -0.49 1.21
C 1.23 -0.82 1.13
P 2.91 -1.33 1.16
C 2.90 -2.48 -0.28
C 3.70 0.12 0.36
C -1.12 1.65 -0.30
C -1.37 2.90 0.47
C -1.96 2.74 -0.90
H -2.25 -2.46 0.48
H -2.89 -2.90 -1.11
H -3.78 -1.75 -0.10
H -2.82 0.61 0.49
H 3.93 -2.79 -0.49
H 2.33 -3.37 -0.02
H 2.47 -2.02 -1.17
H 3.61 0.98 1.03
H 4.76 -0.09 0.22
H 3.24 0.36 -0.60
H -0.13 1.50 -0.71
H -0.54 3.58 0.60
H -2.04 2.84 1.32
H -1.54 3.31 -1.71
H -3.03 2.57 -0.97

## CC[C@@H](CN)Cc1ccc(F)cc1, C11H16FN

Rotational constants (GHz): 1.906, 0.359, 0.331

29
C11H16FN
C -1.02 3.51 -0.39
C -1.35 2.20 0.31
C -0.52 1.00 -0.15
C 0.98 1.24 0.01
N 1.34 1.45 1.42
C -0.98 -0.26 0.58
C -0.29 -1.51 0.11
C 0.79 -2.05 0.82
C 1.45 -3.19 0.37
C 1.02 -3.78 -0.80
F 1.66 -4.88 -1.25
C -0.04 -3.28 -1.53
C -0.69 -2.15 -1.07
H -1.09 3.40 -1.47
H -0.01 3.85 -0.16
H -1.71 4.30 -0.09
H -1.24 2.31 1.40
H -2.41 1.96 0.15
H -0.70 0.86 -1.22
H 1.52 0.35 -0.33
H 1.29 2.07 -0.64
H 1.01 2.35 1.74
H 2.34 1.46 1.52
H -2.06 -0.37 0.44
H -0.80 -0.13 1.65
H 1.11 -1.56 1.73
H 2.28 -3.61 0.91
H -0.35 -3.78 -2.44
H -1.53 -1.75 -1.62